Geometry, computed (isolated molecules, Å, at the energy minimum):

34
C9H18N6S
H 0.180 -0.947 -0.710
H -1.501 0.812 1.069
H -0.995 -0.797 2.735
H 1.611 -2.428 0.215
C 1.313 -0.466 1.012
H 1.607 3.601 -1.099
N -0.423 -0.396 -2.979
H -1.965 -0.383 -0.111
H 1.159 0.022 1.980
H 2.508 -2.126 1.691
H 2.231 -0.040 0.597
N 0.732 3.571 -0.591
H -0.806 2.505 -1.673
C -0.947 0.788 -2.716
H 0.710 4.386 0.006
C -1.240 -0.177 0.680
H 0.704 -3.753 2.033
H -1.057 -2.844 0.677
H -2.516 -1.253 2.009
N -0.910 -2.522 1.625
C 0.639 2.345 0.203
H 1.330 0.995 -1.315
H 0.543 -2.350 3.066
C 0.478 -2.685 2.027
S -2.046 1.271 -3.944
N -0.902 -0.893 -4.141
H -0.218 2.451 0.867
N -0.678 1.504 -1.607
C -1.443 -1.181 1.816
C 0.422 1.145 -0.715
N -1.738 -0.182 -4.779
H 1.518 2.156 0.822
C 0.158 -0.164 0.049
C 1.543 -1.964 1.204

Structure: NC[C@H](Nc1nnns1)[C@H]1CCCNCC1

34
C9H18N6S
C 0.628 -0.142 -1.380
C -1.555 0.598 -0.240
N -0.691 -4.409 3.491
H 1.568 -0.629 -1.105
H -1.824 2.652 -3.021
N 0.022 -1.786 0.915
H -2.035 -0.353 0.003
C 0.973 0.924 -2.416
C -0.036 0.433 -0.122
N -0.303 -2.223 3.191
N -0.189 1.408 -3.144
C 1.719 -0.153 1.644
H 2.801 1.441 2.334
N -0.576 -3.259 4.012
H -3.070 1.511 -1.440
H 1.948 -0.935 2.373
H 1.508 1.733 -1.894
H 0.127 2.038 -3.868
H 0.408 1.415 0.057
H 1.377 1.247 3.085
H -1.865 1.301 0.537
C 0.293 -0.369 1.140
H -0.383 -0.052 1.938
H -0.764 2.798 -1.622
S -0.462 -4.319 1.798
H 0.188 -2.170 0.003
N 1.832 1.199 2.182
H 1.658 0.500 -3.151
H 2.424 -0.255 0.817
C -0.213 -2.628 1.935
C -2.082 1.074 -1.596
H -2.219 0.228 -2.271
C -1.202 2.080 -2.333
H -0.005 -0.899 -1.853

Structure: NC[C@H](Nc1nnns1)[C@@H]1CCCNCC1

32
C12H18O2
H 2.730 -3.527 2.783
C -1.561 -1.143 -1.698
H -2.469 -3.090 -1.693
O -0.822 3.398 -1.057
C -0.621 -0.308 -1.109
C 0.143 -0.786 -0.036
H -1.107 -3.922 0.211
H -0.644 4.312 0.793
H -1.162 5.329 -0.569
H -1.934 1.858 -0.250
H 3.011 -2.053 3.719
C -1.738 -2.444 -1.227
H 0.877 -0.139 0.420
O 0.657 -2.630 1.464
C 2.257 -2.640 3.198
C 1.012 1.393 -2.016
H 1.684 1.313 -1.161
C -0.902 2.088 -0.542
H 1.152 -0.921 2.508
H 1.342 0.682 -2.772
H -1.074 1.244 -2.475
H -0.276 2.001 0.357
C -0.429 1.107 -1.604
H -2.301 4.179 0.166
H 1.096 2.402 -2.416
C -0.985 -2.918 -0.169
H 1.502 -2.953 3.915
C 1.630 -1.817 2.100
H -2.152 -0.781 -2.528
C -1.257 4.348 -0.113
H 2.381 -1.501 1.371
C -0.039 -2.083 0.431

Structure: CCOc1cccc([C@H](C)COC)c1

12
C3H5ClO3
Cl 2.521 0.021 -0.288
H 1.208 1.927 0.127
C 1.061 0.865 0.292
C -0.145 0.358 -0.469
O -1.809 0.105 0.994
O -1.779 -1.130 0.274
H -0.427 -1.749 -1.094
C -0.443 -1.134 -0.200
H 0.955 0.664 1.354
H 0.238 -1.531 0.552
H -0.060 0.582 -1.530
O -1.319 1.022 -0.013

Structure: ClC[C@H]1COOO1

39
C13H23NO2
C 0.518 0.055 -3.085
C -0.963 1.617 0.128
C 0.432 0.348 -1.591
H -0.764 2.742 -4.378
H 0.651 0.987 3.423
H 1.758 -0.346 3.147
H 1.297 0.971 -1.331
H -1.282 -0.629 3.346
C 1.137 -0.924 0.562
H -1.604 1.228 -3.997
O -0.075 -2.290 3.356
H -0.174 3.055 -2.019
C 0.583 0.232 1.428
H -0.295 -0.632 -3.363
H -0.358 -3.722 1.992
H -0.517 -1.382 -0.735
N -0.814 0.555 1.117
C -0.952 2.327 -2.261
C -0.849 1.137 -1.310
H 2.199 -0.698 0.413
C -0.257 -0.917 3.610
H 1.906 -2.474 1.883
C -0.196 -2.645 1.988
H -0.217 2.413 0.287
C 0.748 0.012 2.935
C 1.069 -2.319 1.201
H -1.690 0.460 -1.505
H 1.067 -1.697 -1.414
H -1.076 -2.163 1.548
O 0.453 1.217 -3.885
C -0.778 1.890 -3.703
H -1.949 2.068 0.261
H 1.185 -3.056 0.402
H -1.274 0.855 1.966
H 1.465 -0.427 -3.322
H -1.918 2.825 -2.142
H -0.156 -0.811 4.690
C 0.494 -0.975 -0.824
H 1.197 1.111 1.183

Structure: C1C[C@H]2C[C@H]3COCC[C@@H]3CN[C@H]2CCO1

39
C13H23NO2
C 0.284 -0.022 2.034
H 1.153 -2.785 -1.509
H -1.283 -1.678 -1.333
H -1.013 -1.852 0.826
C -0.311 -1.297 -1.006
H -0.285 -3.168 -3.311
O -0.748 -1.301 -3.829
C -0.709 2.240 2.177
H 0.690 0.594 -1.135
H -2.050 0.462 -2.435
H 1.285 -1.904 1.876
C 0.759 -1.868 -1.947
H 0.804 1.655 0.822
H -1.628 1.838 2.630
H 1.594 -1.168 -2.023
N -0.125 -1.825 0.346
H 1.478 -0.438 3.792
C -0.979 0.687 -2.450
H -0.301 1.100 4.497
C -1.048 0.933 0.050
H 2.160 0.787 2.720
O 0.202 2.614 3.193
C -0.114 1.211 1.226
H 1.267 1.891 4.738
C -0.399 0.066 -3.711
H -0.883 1.774 -2.531
H -0.963 3.157 1.646
H -0.629 -0.413 2.509
C -0.349 0.243 -1.128
C 0.224 -2.205 -3.336
H -1.914 0.346 0.375
H 1.056 -2.281 -4.045
H 0.688 0.194 -3.751
C 0.583 1.504 3.985
C 1.228 0.411 3.151
C 0.857 -1.162 1.196
H -1.444 1.892 -0.298
H -0.820 0.567 -4.583
H 1.681 -0.803 0.574

Structure: C1C[C@H]2C[C@H]3COCC[C@@H]3CN[C@@H]2CCO1